Calculated tautomers (isolated molecules, 298.15 K, from a machine-learned potential, ±0.3 kcal/mol)

tautomer A: tautomer B; ΔH (A to B) (kcal/mol); ΔG (A to B) (kcal/mol); B at equilibrium (%)
C=NC(O)=CC(C)(C)C: C=NC(=O)CC(C)(C)C; -14.6; -15.2; >99
ON=CCCF: O=NCCCF; 15.1; 14.9; <1